Heats of reaction (calculated, gas phase, 298.15 K, from a machine-learned potential, ±0.03 eV):

reaction: ΔH (eV); ΔG (eV); log10 K
NC1CN1C=O + ClCl ⇌ NC1(Cl)CN1C=O + Cl: -1.195; -1.167; 19.7
NC1CN1C=O + ClCl ⇌ NC1C(Cl)N1C=O + Cl: -1.232; -1.212; 20.5
NC1CN1C=O + OO ⇌ NC1CN1C(=O)O + O: -3.652; -3.596; 60.8
C[Si](C)(C)C(O)Cc1ccc(F)cc1 ⇌ C[Si](C)(C)C=Cc1ccc(F)cc1 + O: 0.143; -0.351; 5.9
C[Si](C)(C)C(O)Cc1ccc(F)cc1 + ClCl ⇌ C[Si](C)(C)C(O)(Cl)Cc1ccc(F)cc1 + Cl: -1.574; -1.516; 25.6
C[Si](C)(C)C(O)Cc1ccc(F)cc1 + ClCl ⇌ C[Si](C)(C)C(O)Cc1ccc(F)c(Cl)c1 + Cl: -1.159; -1.126; 19.0
C[Si](C)(C)C(O)Cc1ccc(F)cc1 + ClCl ⇌ C[Si](C)(C)C(O)Cc1ccc(F)cc1Cl + Cl: -1.210; -1.178; 19.9
C[Si](C)(C)C(O)Cc1ccc(F)cc1 + O[N+](=O)[O-] ⇌ C[Si](C)(C)C(O)Cc1ccc(F)c([N+](=O)[O-])c1 + O: -1.010; -0.938; 15.9
C[Si](C)(C)C(O)Cc1ccc(F)cc1 + C ⇌ CCc1ccc(F)cc1 + C[Si](C)(C)CO: 0.308; 0.164; -2.8
C[Si](C)(C)C(O)Cc1ccc(F)cc1 + O[N+](=O)[O-] ⇌ C[Si](C)(C)C(O)Cc1ccc(F)cc1[N+](=O)[O-] + O: -1.149; -1.047; 17.7
C[Si](C)(C)C(O)Cc1ccc(F)cc1 + C ⇌ CC(O)[Si](C)(C)C + Cc1ccc(F)cc1: 0.197; 0.051; -0.9